# Bond dissociation enthalpies of CC(=O)C=CN(C)Cc1ccc(F)cc1, computed (gas phase, 298.15 K, ±0.6 kcal/mol)

{"bond": "C-C", "radicals_formed": "[CH3] + CN(C=C[C]=O)Cc1ccc(F)cc1", "bond_dissociation_enthalpy_kcal_per_mol": 82.8}
{"bond": "C-C", "radicals_formed": "C[C]=O + [CH]=CN(C)Cc1ccc(F)cc1", "bond_dissociation_enthalpy_kcal_per_mol": 102.7}
{"bond": "C-N", "radicals_formed": "[CH]=CC(C)=O + C[N]Cc1ccc(F)cc1", "bond_dissociation_enthalpy_kcal_per_mol": 101.3}
{"bond": "C-N", "radicals_formed": "CC(=O)C=C[N]Cc1ccc(F)cc1 + [CH3]", "bond_dissociation_enthalpy_kcal_per_mol": 72.7}
{"bond": "C-N", "radicals_formed": "C[N]C=CC(C)=O + [CH2]c1ccc(F)cc1", "bond_dissociation_enthalpy_kcal_per_mol": 60.6}
{"bond": "C-C", "radicals_formed": "[CH2]N(C)C=CC(C)=O + Fc1cc[c]cc1", "bond_dissociation_enthalpy_kcal_per_mol": 94.5}
{"bond": "C-F", "radicals_formed": "CC(=O)C=CN(C)Cc1cc[c]cc1 + [F]", "bond_dissociation_enthalpy_kcal_per_mol": 126.5}
{"bond": "C-H", "radicals_formed": "[CH2]C(=O)C=CN(C)Cc1ccc(F)cc1 + [H]", "bond_dissociation_enthalpy_kcal_per_mol": 96.2}
{"bond": "C-H", "radicals_formed": "CC(=O)[C]=CN(C)Cc1ccc(F)cc1 + [H]", "bond_dissociation_enthalpy_kcal_per_mol": 112.9}
{"bond": "C-H", "radicals_formed": "CC(=O)C=[C]N(C)Cc1ccc(F)cc1 + [H]", "bond_dissociation_enthalpy_kcal_per_mol": 105.3}
{"bond": "C-H", "radicals_formed": "[CH2]N(C=CC(C)=O)Cc1ccc(F)cc1 + [H]", "bond_dissociation_enthalpy_kcal_per_mol": 92.0}
{"bond": "C-H", "radicals_formed": "CC(=O)C=CN(C)[CH]c1ccc(F)cc1 + [H]", "bond_dissociation_enthalpy_kcal_per_mol": 84.4}
{"bond": "C-H", "radicals_formed": "CC(=O)C=CN(C)Cc1[c]cc(F)cc1 + [H]", "bond_dissociation_enthalpy_kcal_per_mol": 113.0}
{"bond": "C-H", "radicals_formed": "CC(=O)C=CN(C)Cc1c[c]c(F)cc1 + [H]", "bond_dissociation_enthalpy_kcal_per_mol": 115.2}